Acidities (calculated, isolated molecules, 298.15 K, ±0.02 eV)

O=C(O)C(=O)CC(F)F

ion formed	atom	deprotonation enthalpy (eV)
O=C(O)C(=O)[CH-]C(F)F	C	14.138
O=C([O-])C(=O)CC(F)F	O	14.192

C#Cc1ccc(O)cc1

ion formed	atom	deprotonation enthalpy (eV)
C#Cc1ccc([O-])cc1	O	14.777
[C-]#Cc1ccc(O)cc1	C	16.156

CC(C=O)CCS

ion formed	atom	deprotonation enthalpy (eV)
CC(C=O)CC[S-]	S	14.985
C[C-](C=O)CCS	C	15.436

O=P(O)(O)CC1CC1

ion formed	atom	deprotonation enthalpy (eV)
O=P([O-])(O)CC1CC1	O	14.392

O=S(=O)(CF)NCS

ion formed	atom	deprotonation enthalpy (eV)
O=S(=O)(CF)NC[S-]	S	14.406
O=S(=O)(CF)[N-]CS	N	14.492
O=S(=O)([CH-]F)NCS	C	15.713

c1nc2c(o1)NCCC2

ion formed	atom	deprotonation enthalpy (eV)
c1nc2c(o1)[N-]CCC2	N	15.586

C#CC(C)COC(C)=O

ion formed	atom	deprotonation enthalpy (eV)
C#CC(C)COC([CH2-])=O	C	15.920
[C-]#CC(C)COC(C)=O	C	16.282